## Reaction thermochemistry (computed, gas phase, 298.15 K, ±3 kJ/mol)

| reaction | reaction enthalpy (kJ/mol) |
| --- | --- |
| Clc1ccc(C=CC2CC2)cc1 + nitric acid (O[N+](=O)[O-]) → O=[N+]([O-])c1cc(C=CC2CC2)ccc1Cl + water (O) | -99 |
| Clc1ccc(C=CC2CC2)cc1 + hydrogen ([H][H]) → CC(C)C=Cc1ccc(Cl)cc1 | -158 |